Isomers of C8H10O2, computed (isolated molecules, 298.15 K, from a machine-learned potential, ±0.009 eV)

| isomer | ΔH relative to the lowest isomer listed (eV) |
| --- | --- |
| C#CCC(=O)/C=C/COC | 0.000 |
| C#CCC(=O)/C=C\COC | 0.033 |